A relaxed molecule, computed positions (Å). Atoms in no particular order

C1: at (-0.114, 0.478, 0.392)
C2: at (0.462, -0.835, 0.050)
H3: at (-1.581, -0.752, -0.334)
H4: at (1.351, -0.867, -0.561)
N5: at (-0.733, -0.302, -0.653)
H6: at (0.437, 1.678, -0.965)
H7: at (-0.627, 0.591, 1.337)
H8: at (0.330, -1.658, 0.739)
O9: at (0.474, 1.668, -0.005)

SMILES: O[C@@H]1CN1